# Computed reaction thermochemistry (isolated molecules, 298.15 K, ±0.7 kcal/mol)

{"reaction": "CN=C(CN(C)C)OC + C (methane) -> CCN(C)C + CN=COC", "type": "exchange of groups with methane", "heat_of_reaction_kcal_per_mol": 5.3}
{"reaction": "CN=C(CN(C)C)OC + [H][H] (hydrogen) -> CNC(CN(C)C)OC", "type": "hydrogenation of the C=N bond", "heat_of_reaction_kcal_per_mol": -13.8}
{"reaction": "CC(=O)NC1CC(=O)N(C(N)=O)C1 + O (water) -> CC(=O)NC1CC(=O)N(C(=O)O)C1 + N (ammonia)", "type": "hydrolysis of the C(=O)-N bond", "heat_of_reaction_kcal_per_mol": 3.6}
{"reaction": "CC(=O)NC1CC(=O)N(C(N)=O)C1 + C (methane) -> CC (ethane) + NC(=O)N1CC(NC=O)CC1=O", "type": "exchange of groups with methane", "heat_of_reaction_kcal_per_mol": 9.2}
{"reaction": "C=C(C)C=C(C1CC1)P(C)C + Br (hydrogen bromide) -> C=C(C)C(Br)C(C1CC1)P(C)C", "type": "addition of hydrogen bromide to the C=C bond", "heat_of_reaction_kcal_per_mol": -14.2}
{"reaction": "C=C(C)C=C(C1CC1)P(C)C + [H][H] (hydrogen) -> C=C(C)CC(C1CC1)P(C)C", "type": "hydrogenation of the C=C bond", "heat_of_reaction_kcal_per_mol": -26.9}
{"reaction": "C=CCOC1CCCN1 + [H][H] (hydrogen) -> CCCOC1CCCN1", "type": "hydrogenation of the C=C bond", "heat_of_reaction_kcal_per_mol": -31.3}
{"reaction": "C=CCOC1CCCN1 + Br (hydrogen bromide) -> BrCCCOC1CCCN1", "type": "addition of hydrogen bromide to the C=C bond", "heat_of_reaction_kcal_per_mol": -18.8}
{"reaction": "O=c1ccn(-c2ccco2)cc1 + O[N+](=O)[O-] (nitric acid) -> O=c1ccn(-c2occc2[N+](=O)[O-])cc1 + O (water)", "type": "nitration of the aromatic ring with nitric acid", "heat_of_reaction_kcal_per_mol": -24.4}
{"reaction": "O=c1ccn(-c2ccco2)cc1 + ClCl (chlorine) -> O=c1ccn(-c2ccc(Cl)o2)cc1 + Cl (hydrogen chloride)", "type": "chlorination of the aromatic ring", "heat_of_reaction_kcal_per_mol": -25.4}
{"reaction": "CC(=O)C1CC(=O)N(Cl)C1 + C#N (hydrogen cyanide) -> CC(O)(C#N)C1CC(=O)N(Cl)C1", "type": "addition of hydrogen cyanide to the carbonyl group", "heat_of_reaction_kcal_per_mol": -11.3}
{"reaction": "CC(=O)C1CC(=O)N(Cl)C1 + O (water) -> CC(O)(O)C1CC(=O)N(Cl)C1", "type": "hydration of the carbonyl group", "heat_of_reaction_kcal_per_mol": -6.8}
{"reaction": "Cc1ccc(C=CN=[N+]=[N-])cc1 + C (methane) -> C=CN=[N+]=[N-] + Cc1ccc(C)cc1", "type": "exchange of groups with methane", "heat_of_reaction_kcal_per_mol": 6.9}
{"reaction": "Cc1ccc(C=CN=[N+]=[N-])cc1 + ClCl (chlorine) -> [N-]=[N+]=NC=Cc1ccc(CCl)cc1 + Cl (hydrogen chloride)", "type": "chlorination of a saturated carbon", "heat_of_reaction_kcal_per_mol": -27.1}
{"reaction": "C=C(C)C(O)CC(=O)CN + CO (methanol) -> C=C(C)C(O)CC(O)(CN)OC", "type": "addition of methanol to the carbonyl group", "heat_of_reaction_kcal_per_mol": -10.0}
{"reaction": "C=C(C)C(O)CC(=O)CN + C#N (hydrogen cyanide) -> C=C(C)C(O)CC(O)(C#N)CN", "type": "addition of hydrogen cyanide to the carbonyl group", "heat_of_reaction_kcal_per_mol": -12.1}